Calculated interaction energies (isolated molecules, molecules kept rigid in the shapes that they have in contact, zero with the same shapes far apart, ±0.1 kcal/mol)

C and OCCO, C···H:

| distance (Å) | energy (kcal/mol) |
| --- | --- |
| 2.10 | -0.3 |
| 2.30 | -1.3 |
| 2.50 | -1.5 |
| 2.70 | -1.4 |
| 2.90 | -1.2 |
| 3.20 | -0.8 |
| 3.50 | -0.6 |
| 4.00 | -0.3 |
| 4.50 | -0.2 |
| 5.50 | -0.1 |
| 6.50 | 0.0 |
| 8.50 | 0.0 |

F and CCl, H···Cl:

| distance (Å) | energy (kcal/mol) |
| --- | --- |
| 1.83 | -1.0 |
| 2.03 | -4.2 |
| 2.23 | -4.8 |
| 2.43 | -4.5 |
| 2.63 | -3.8 |
| 2.93 | -2.8 |
| 3.23 | -2.0 |
| 3.73 | -1.1 |
| 4.23 | -0.7 |
| 5.23 | -0.3 |
| 6.23 | -0.1 |
| 8.23 | -0.1 |

C and CSSC, C···S:

| distance (Å) | energy (kcal/mol) |
| --- | --- |
| 3.72 | -0.7 |
| 3.92 | -1.3 |
| 4.12 | -1.4 |
| 4.32 | -1.4 |
| 4.52 | -1.2 |
| 4.82 | -0.9 |
| 5.12 | -0.7 |
| 5.62 | -0.4 |
| 6.12 | -0.2 |
| 7.12 | -0.1 |
| 8.12 | 0.0 |
| 10.12 | 0.0 |

CCO and CCO, O···H:

| distance (Å) | energy (kcal/mol) |
| --- | --- |
| 1.50 | -2.1 |
| 1.70 | -6.1 |
| 1.90 | -7.0 |
| 2.10 | -6.5 |
| 2.30 | -5.6 |
| 2.60 | -4.3 |
| 2.90 | -3.1 |
| 3.40 | -1.9 |
| 3.90 | -1.2 |
| 4.90 | -0.5 |
| 5.90 | -0.3 |
| 7.90 | -0.1 |

O=S(=O)(O)C[SiH3] and C=O, H···O:

| distance (Å) | energy (kcal/mol) |
| --- | --- |
| 1.30 | -2.5 |
| 1.50 | -10.8 |
| 1.70 | -12.5 |
| 1.90 | -11.7 |
| 2.10 | -10.0 |
| 2.40 | -7.4 |
| 2.70 | -5.4 |
| 3.20 | -3.2 |
| 3.70 | -2.0 |
| 4.70 | -1.0 |
| 5.70 | -0.5 |
| 7.70 | -0.2 |

O/N=C/Br and CC(C)=O, H···O:

| distance (Å) | energy (kcal/mol) |
| --- | --- |
| 1.38 | -2.5 |
| 1.58 | -8.7 |
| 1.78 | -10.0 |
| 1.98 | -9.3 |
| 2.18 | -8.0 |
| 2.48 | -6.0 |
| 2.78 | -4.4 |
| 3.28 | -2.6 |
| 3.78 | -1.7 |
| 4.78 | -0.7 |
| 5.78 | -0.4 |
| 7.78 | -0.1 |